Calculated enthalpies of isomers (isolated molecules, 298.15 K):

**C10H7F3N2O3 (±1.2 kJ/mol)**

| isomer | relative enthalpy (kJ/mol) |
| --- | --- |
| O=C1N[C@@H](c2ccc([N+](=O)[O-])cc2)[C@@H]1C(F)(F)F | 0 |
| O=C1N[C@@H](c2ccc([N+](=O)[O-])cc2)[C@H]1C(F)(F)F | 7 |

**C19H20N2O (±1.3 kJ/mol)**

| isomer | relative enthalpy (kJ/mol) |
| --- | --- |
| O=C(Nc1ccccc1)[C@@H]1c2ccccc2C[C@H]2NCC[C@@H]12 | 0 |
| O=C(Nc1ccccc1)[C@@H]1c2ccccc2C[C@@H]2NCC[C@H]21 | 13 |
| O=C(Nc1ccccc1)[C@@H]1c2ccccc2C[C@@H]2NCC[C@@H]21 | 14 |
| O=C(Nc1ccccc1)[C@@H]1c2ccccc2C[C@H]2NCC[C@H]12 | 15 |

**C10H10O4S (±1 kJ/mol)**

| isomer | relative enthalpy (kJ/mol) |
| --- | --- |
| O=C(O)CC(=O)/C=C/[C@@H](O)c1cccs1 | 0 |
| O=C(O)CC(=O)/C=C\[C@@H](O)c1cccs1 | 9 |

**C15H24BN3O4 (±1.4 kJ/mol)**

| isomer | relative enthalpy (kJ/mol) |
| --- | --- |
| CC[C@@H]1C[C@@H](NC(C)=O)[C@H](/C=N/c2cnco2)CC[C@@H]1B(O)O | 0 |
| CC[C@@H]1C[C@@H](NC(C)=O)[C@H](/C=N\c2cnco2)CC[C@H]1B(O)O | 13 |
| CC[C@@H]1C[C@@H](NC(C)=O)[C@H](/C=N\c2cnco2)CC[C@@H]1B(O)O | 22 |
| CC[C@@H]1C[C@@H](NC(C)=O)[C@@H](/C=N\c2cnco2)CC[C@H]1B(O)O | 27 |

**C12H14O2 (±1 kJ/mol)**

| isomer | relative enthalpy (kJ/mol) |
| --- | --- |
| CC/C=C/c1cccc(OC(C)=O)c1 | 0 |
| CC/C=C\c1cccc(OC(C)=O)c1 | 5 |

**C13H16N2O4S2 (±4 kJ/mol)**

| isomer | relative enthalpy (kJ/mol) |
| --- | --- |
| NC(=O)c1cc([C@@H](CS)[C@H]2CNCO2)c(C(=O)O)cc1S | 0 |
| CSc1ncc(C(=O)OCNC(=O)[C@@H]2O[C@@H]3CCC[C@@H]32)s1 | 74 |